**Geometry (computed, isolated molecules, Å, at the energy minimum)**

34
C13H18N2S
H -1.19 -1.61 1.60
H -1.90 0.97 -1.57
H 0.57 0.57 -1.60
H 0.59 4.50 -1.38
C -1.12 -1.62 0.51
H 1.28 -0.98 1.66
C -0.12 -0.25 -1.39
H 3.29 3.46 1.53
H -0.66 -3.16 -0.93
N 2.03 4.10 0.03
H -1.37 0.23 -3.08
H 1.88 1.49 2.15
H -3.12 -2.36 0.22
C 0.89 3.82 -0.59
H 0.29 -1.14 -1.88
H 1.62 -2.75 -0.76
H -1.52 1.12 0.65
H -3.03 -0.62 0.42
H -0.67 -3.74 0.73
C -0.50 0.80 0.90
C 1.12 -2.57 0.19
C -0.39 -2.90 0.09
C -2.53 -1.48 -0.03
C 1.20 -1.08 0.57
C 2.37 3.25 1.01
N 0.06 2.80 -0.35
H -0.48 0.56 1.97
C 1.59 2.16 1.35
C -1.47 0.06 -2.00
C -0.15 -0.48 0.13
H 1.63 -3.19 0.93
H 2.05 -0.57 0.13
S -2.62 -1.32 -1.83
C 0.41 1.96 0.63
SMILES: c1cc(C[C@@]23CCC[C@@H]2CSCC3)ncn1